# Geometry (computed, isolated molecules, Å, at the energy minimum)

15
C6H7NS
H -0.46 0.99 -2.32
H 1.59 1.25 2.07
H 1.92 0.01 3.30
H 0.96 -0.99 -2.07
H -0.40 -1.89 -1.36
C 1.29 0.28 2.46
H 0.25 0.30 2.77
C -2.20 0.03 -1.71
C -0.78 0.32 -1.53
C -0.34 0.70 -0.13
C 0.13 -0.94 -1.36
C 0.46 -0.38 -0.00
H -0.60 1.53 0.50
N -3.33 -0.21 -1.83
S 1.52 -0.99 1.20
SMILES: CSC1=C[C@H](C#N)C1

17
C6H10S
C -0.11 -0.83 0.13
H -1.38 0.91 -0.48
H -2.49 -2.75 -1.84
H 1.03 2.93 0.06
C 0.56 1.00 0.91
C 1.07 -0.48 1.02
H 0.20 1.38 1.87
H 1.03 -0.91 2.02
H -1.76 -1.16 -2.19
C -0.55 0.44 0.03
C 1.52 1.98 0.27
H 1.90 1.58 -0.67
S -0.61 -2.37 -0.47
H 2.05 -0.65 0.58
H 2.37 2.18 0.93
C -2.05 -1.85 -1.40
H -2.78 -1.38 -0.74
SMILES: CSC1=C[C@H](C)C1

16
C6H8OS
H -2.98 -0.58 -0.16
O 2.98 0.26 2.18
H -3.71 0.65 -1.21
H 1.74 -1.59 0.90
H 1.83 0.51 -1.30
S -1.45 0.31 -1.79
C -2.83 0.39 -0.63
C -0.12 -0.37 0.65
C -0.20 -0.12 -0.67
C 2.16 0.46 1.32
H -0.83 -0.38 1.46
C 1.38 -0.61 0.61
H 1.50 -1.23 -1.53
H -2.65 1.15 0.12
C 1.27 -0.35 -0.93
H 1.91 1.49 1.00
SMILES: CSC1=C[C@H](C=O)C1

20
C7H10O2S
C -0.45 -0.63 -0.39
O 1.54 1.13 -1.92
C -1.38 -3.45 0.46
H -1.20 1.09 1.75
H -1.60 -3.38 -0.61
H -0.94 1.34 -1.27
C -0.56 0.87 -0.36
H 2.48 3.29 0.20
S -2.16 -2.10 1.35
C 1.60 1.64 -0.83
H -2.57 1.09 0.60
C -1.57 0.71 0.80
H 3.49 2.57 -1.08
H 0.12 -1.30 -1.02
C 2.79 2.37 -0.28
H -0.30 -3.43 0.62
H -1.79 -4.38 0.85
C -1.37 -0.78 0.58
O 0.60 1.60 0.07
H 3.27 1.75 0.48
SMILES: CSC1=C[C@H](OC(C)=O)C1